## Computed vibrations (isolated molecules, harmonic)

### CN(C)[C@@]1(C)C[C@@]2([N+](=O)[O-])O[C@@H](/C=N/O)[C@H](Oc3ccc[nH]3)[C@@H]12, C14H20N4O5

Vibrational wavenumbers, cm⁻¹: 27, 38, 41, 56, 74, 80, 102, 117, 126, 139, 146, 188, 196, 230, 236, 259, 272, 286, 298, 305, 333, 347, 348, 365, 377, 381, 410, 424, 446, 489, 520, 528, 568, 576, 598, 640, 651, 674, 708, 718, 725, 737, 745, 793, 820, 857, 867, 888, 893, 919, 931, 943, 948, 980, 986, 1006, 1025, 1036, 1055, 1071, 1086, 1088, 1105, 1114, 1120, 1143, 1146, 1160, 1168, 1191, 1196, 1207, 1246, 1255, 1266, 1277, 1279, 1286, 1292, 1301, 1319, 1324, 1342, 1383, 1392, 1409, 1432, 1443, 1445, 1453, 1460, 1473, 1485, 1491, 1497, 1502, 1511, 1519, 1522, 1532, 1610, 1633, 1706, 2968, 2976, 3026, 3037, 3078, 3082, 3100, 3105, 3113, 3116, 3123, 3125, 3132, 3144, 3173, 3251, 3266, 3278, 3590, 3840
Zero-point energy: 914.4 kJ/mol
Entropy at 298.15 K (vibrations below 60 cm^-1 counted as 60): 639.4 J/(mol K)
Rotational constants (GHz): 0.330, 0.221, 0.179

### CN(C)[C@@]1(C)C[C@@]2([N+](=O)[O-])O[C@H](/C=N/O)[C@H](Oc3ccc[nH]3)[C@@H]12, C14H20N4O5

Vibrational wavenumbers, cm⁻¹: 13, 39, 43, 55, 61, 67, 68, 105, 124, 134, 173, 180, 204, 236, 239, 255, 266, 280, 292, 302, 311, 327, 346, 386, 410, 420, 421, 428, 447, 481, 505, 544, 547, 571, 606, 633, 638, 674, 704, 722, 726, 761, 789, 818, 838, 863, 870, 879, 893, 918, 930, 943, 954, 957, 982, 1004, 1009, 1038, 1048, 1060, 1072, 1077, 1104, 1108, 1119, 1134, 1140, 1164, 1177, 1185, 1192, 1204, 1246, 1260, 1268, 1273, 1278, 1281, 1287, 1308, 1319, 1336, 1345, 1364, 1365, 1400, 1411, 1441, 1445, 1462, 1467, 1473, 1483, 1492, 1498, 1498, 1511, 1515, 1519, 1531, 1606, 1623, 1703, 2970, 2978, 3035, 3066, 3075, 3084, 3093, 3107, 3109, 3114, 3121, 3123, 3134, 3166, 3172, 3250, 3262, 3281, 3642, 3842
Zero-point energy: 914.2 kJ/mol
Entropy at 298.15 K (vibrations below 60 cm^-1 counted as 60): 645.5 J/(mol K)
Rotational constants (GHz): 0.254, 0.247, 0.202

### CCO[C@@H]1N[C@H]2O[C@H]2O1, C5H9NO3

Vibrational wavenumbers, cm⁻¹: 37, 70, 129, 235, 258, 330, 401, 442, 525, 671, 685, 728, 816, 826, 855, 863, 872, 978, 991, 1059, 1064, 1091, 1136, 1151, 1176, 1192, 1220, 1262, 1302, 1306, 1376, 1400, 1420, 1430, 1437, 1488, 1494, 1512, 1541, 3050, 3050, 3095, 3103, 3130, 3138, 3222, 3234, 3577
Zero-point energy: 391.0 kJ/mol
Entropy at 298.15 K (vibrations below 60 cm^-1 counted as 60): 379.1 J/(mol K)
Rotational constants (GHz): 4.789, 0.983, 0.946

### O=C(Cc1cnncn1)[C@@H]1CCC[C@@H]2COC[C@@H]21, C13H17N3O2

Vibrational wavenumbers, cm⁻¹: 21, 38, 46, 87, 91, 115, 131, 177, 198, 221, 291, 312, 321, 337, 364, 372, 424, 480, 485, 523, 576, 627, 645, 677, 722, 749, 805, 812, 849, 858, 874, 905, 914, 928, 933, 947, 968, 985, 988, 994, 1000, 1026, 1050, 1064, 1069, 1084, 1109, 1123, 1143, 1156, 1174, 1191, 1198, 1216, 1234, 1245, 1246, 1279, 1292, 1308, 1311, 1325, 1339, 1342, 1347, 1350, 1355, 1379, 1384, 1404, 1411, 1426, 1470, 1475, 1494, 1496, 1505, 1525, 1535, 1571, 1597, 1765, 3005, 3007, 3017, 3030, 3035, 3037, 3053, 3058, 3068, 3076, 3081, 3084, 3096, 3098, 3139, 3206, 3209
Zero-point energy: 772.2 kJ/mol
Entropy at 298.15 K (vibrations below 60 cm^-1 counted as 60): 521.4 J/(mol K)
Rotational constants (GHz): 0.758, 0.306, 0.249